Molecules relaxed and distorted, calculated positions (Å). Atoms in the order of the SMILES, hydrogens last

## C=C[C@H](S/C=C\CCO)C1CCC1

Relaxed:
atom x y z
C1 -1.11 -2.86 -0.70
C2 -1.08 -1.87 0.19
C3 -0.78 -0.45 -0.15
S4 0.75 0.09 0.70
C5 1.92 -0.96 -0.08
C6 3.20 -0.61 -0.28
C7 3.80 0.72 0.07
C8 3.81 1.67 -1.12
O9 2.51 1.93 -1.63
C10 -1.86 0.54 0.25
C11 -3.32 0.29 -0.20
C12 -3.78 0.90 1.14
C13 -2.38 0.60 1.71
H14 -0.92 -2.67 -1.75
H15 -1.33 -3.88 -0.41
H16 -1.27 -2.09 1.24
H17 -0.60 -0.37 -1.23
H18 1.55 -1.93 -0.37
H19 3.85 -1.34 -0.75
H20 4.82 0.59 0.41
H21 3.25 1.18 0.89
H22 4.28 2.61 -0.81
H23 4.40 1.25 -1.94
H24 1.87 1.77 -0.94
H25 -1.55 1.53 -0.07
H26 -3.54 -0.78 -0.24
H27 -3.65 0.76 -1.13
H28 -4.64 0.45 1.63
H29 -3.95 1.97 1.04
H30 -2.35 -0.37 2.18
H31 -1.92 1.34 2.37

0.24 eV higher:
atom x y z
C1 -1.11 -2.86 -0.70
C2 -1.08 -1.87 0.19
C3 -0.78 -0.45 -0.15
S4 0.75 0.09 0.70
C5 1.92 -0.96 -0.08
C6 3.20 -0.61 -0.28
C7 3.80 0.72 0.07
C8 3.81 1.67 -1.12
O9 2.51 1.93 -1.63
C10 -1.84 0.62 0.22
C11 -3.32 0.29 -0.20
C12 -3.78 0.90 1.14
C13 -2.38 0.60 1.71
H14 -0.92 -2.67 -1.75
H15 -1.33 -3.88 -0.41
H16 -1.27 -2.09 1.24
H17 -0.60 -0.37 -1.23
H18 1.55 -1.93 -0.37
H19 3.85 -1.34 -0.75
H20 4.82 0.59 0.41
H21 3.25 1.18 0.89
H22 4.28 2.61 -0.81
H23 4.40 1.25 -1.94
H24 1.87 1.77 -0.94
H25 -1.55 1.53 -0.07
H26 -3.54 -0.78 -0.24
H27 -3.65 0.76 -1.13
H28 -4.64 0.45 1.63
H29 -3.95 1.97 1.04
H30 -2.35 -0.37 2.18
H31 -1.92 1.34 2.37

## COCC#CCc1ccccc1

Relaxed:
atom x y z
C1 -2.72 1.93 -0.64
O2 -3.05 2.22 0.71
C3 -1.91 2.48 1.49
C4 -1.02 1.33 1.63
C5 -0.29 0.36 1.71
C6 0.59 -0.81 1.77
C7 1.13 -1.17 0.40
C8 0.36 -1.94 -0.47
C9 0.84 -2.25 -1.74
C10 2.09 -1.80 -2.14
C11 2.86 -1.04 -1.28
C12 2.38 -0.73 -0.01
H13 -2.13 1.02 -0.71
H14 -3.66 1.79 -1.17
H15 -2.17 2.75 -1.09
H16 -1.34 3.32 1.06
H17 -2.27 2.79 2.47
H18 0.03 -1.65 2.18
H19 1.41 -0.60 2.45
H20 -0.62 -2.29 -0.16
H21 0.23 -2.85 -2.41
H22 2.46 -2.05 -3.13
H23 3.83 -0.69 -1.58
H24 2.98 -0.13 0.66

0.69 eV higher:
atom x y z
C1 -2.72 1.93 -0.64
O2 -3.05 2.22 0.71
C3 -1.91 2.48 1.49
C4 -1.02 1.33 1.63
C5 -0.29 0.36 1.71
C6 0.59 -0.81 1.77
C7 1.13 -1.17 0.40
C8 0.36 -1.94 -0.47
C9 0.84 -2.25 -1.74
C10 2.13 -1.83 -2.26
C11 2.86 -1.04 -1.28
C12 2.38 -0.73 -0.01
H13 -2.13 1.02 -0.71
H14 -3.66 1.79 -1.17
H15 -2.17 2.75 -1.09
H16 -1.34 3.32 1.06
H17 -2.27 2.79 2.47
H18 0.03 -1.65 2.18
H19 1.41 -0.60 2.45
H20 -0.62 -2.29 -0.16
H21 0.23 -2.85 -2.41
H22 2.46 -2.05 -3.13
H23 3.83 -0.69 -1.58
H24 2.98 -0.13 0.66